# Heats of reaction (calculated, gas phase, 298.15 K, machine-learned potential, ±0.7 kcal/mol)

reaction	type	ΔH (kcal/mol)
O=C(CCl)N(CCl)Cc1ccccc1 + Cl (hydrogen chloride) → CN(Cc1ccccc1)C(=O)CCl + ClCl (chlorine)	reverse of the chlorination of a saturated carbon	29.8
CN(Cc1ccc(Cl)cc1)C(=O)CCl + Cl (hydrogen chloride) → CN(Cc1ccccc1)C(=O)CCl + ClCl (chlorine)	reverse of the chlorination of the aromatic ring	29.4
CN(Cc1ccccc1[N+](=O)[O-])C(=O)CCl + O (water) → CN(Cc1ccccc1)C(=O)CCl + O[N+](=O)[O-] (nitric acid)	reverse of the nitration of the aromatic ring with nitric acid	27.7
CN(Cc1ccccc1)C(=O)CO + Cl (hydrogen chloride) → CN(Cc1ccccc1)C(=O)CCl + O (water)	reverse of the exchange of chlorine for hydroxyl	-0.6
CC (ethane) + O=COC1CCCCC1O → CC(=O)OC1CCCCC1O + C (methane)	reverse of the exchange of groups with methane	-9.9
CC(=O)OC1=CCCCC1 + O (water) → CC(=O)OC1CCCCC1O	reverse of the loss of water	-12.9
CC(=O)O (acetic acid) + OC1CCCCC1O → CC(=O)OC1CCCCC1O + O (water)	reverse of the hydrolysis of the C(=O)-O bond	-3.3
CC(=O)OC1C(O)CCCC1Cl + Cl (hydrogen chloride) → CC(=O)OC1CCCCC1O + ClCl (chlorine)	reverse of the chlorination of a saturated carbon	30.0
CN(C)c1[nH]c2c(N)cccc2c1[N+](=O)[O-] + O (water) → CN(C)c1cc2cccc(N)c2[nH]1 + O[N+](=O)[O-] (nitric acid)	reverse of the nitration of the aromatic ring with nitric acid	30.5
CN(C)c1[nH]c2c(N)cccc2c1Cl + Cl (hydrogen chloride) → CN(C)c1cc2cccc(N)c2[nH]1 + ClCl (chlorine)	reverse of the chlorination of the aromatic ring	26.6
CN(C)c1cc2cc([N+](=O)[O-])cc(N)c2[nH]1 + O (water) → CN(C)c1cc2cccc(N)c2[nH]1 + O[N+](=O)[O-] (nitric acid)	reverse of the nitration of the aromatic ring with nitric acid	33.7
CN(CCl)c1cc2cccc(N)c2[nH]1 + Cl (hydrogen chloride) → CN(C)c1cc2cccc(N)c2[nH]1 + ClCl (chlorine)	reverse of the chlorination of a saturated carbon	33.4
C=CCC(O)(O)CSC → C=CCC(=O)CSC + O (water)	reverse of the hydration of the carbonyl group	7.8
CSCC(=O)CCCBr → C=CCC(=O)CSC + Br (hydrogen bromide)	reverse of the addition of hydrogen bromide to the C=C bond	18.7
CSCC(=O)CC(C)Cl → C=CCC(=O)CSC + Cl (hydrogen chloride)	reverse of the addition of hydrogen chloride to the C=C bond	18.4
CSCC(=O)CC1CC=CCC1 → C=CCC(=O)CSC + C=CC=C (1,3-butadiene)	reverse of the Diels-Alder reaction with 1,3-butadiene	41.0
N#CC1CCN(C(=O)O)C(=O)C1 + O (water) → N#CC1CCN(C=O)C(=O)C1 + OO (hydrogen peroxide)	reverse of the oxidation of the C(=O)-H group with hydrogen peroxide	84.3
C#N (hydrogen cyanide) + CC1CCN(C=O)C(=O)C1 → N#CC1CCN(C=O)C(=O)C1 + C (methane)	reverse of the exchange of groups with methane	-6.0
N#CC1CCN(C=O)C(=O)C1Cl + Cl (hydrogen chloride) → N#CC1CCN(C=O)C(=O)C1 + ClCl (chlorine)	reverse of the chlorination of a saturated carbon	24.7
NC(=O)C1CCN(C=O)C(=O)C1 → N#CC1CCN(C=O)C(=O)C1 + O (water)	reverse of the addition of water to the C≡N bond	19.2
NC(=O)n1cnc(C(O)F)n1 → N#Cn1cnc(C(O)F)n1 + O (water)	reverse of the addition of water to the C≡N bond	42.0
N#Cn1cnc(C(=O)F)n1 + [H][H] (hydrogen) → N#Cn1cnc(C(O)F)n1	reverse of the loss of hydrogen from the alcohol	-14.1
N#Cn1nc(C(O)F)nc1Cl + Cl (hydrogen chloride) → N#Cn1cnc(C(O)F)n1 + ClCl (chlorine)	reverse of the chlorination of the aromatic ring	24.7
N#Cn1cnc(C(O)(F)Cl)n1 + Cl (hydrogen chloride) → N#Cn1cnc(C(O)F)n1 + ClCl (chlorine)	reverse of the chlorination of a saturated carbon	26.6
CC=NO + Cc1ccc(Cl)cc1 → CC(=NO)c1ccc(Cl)cc1 + C (methane)	reverse of the exchange of groups with methane	-7.1
CC(=NO)c1ccc(Cl)cc1[N+](=O)[O-] + O (water) → CC(=NO)c1ccc(Cl)cc1 + O[N+](=O)[O-] (nitric acid)	reverse of the nitration of the aromatic ring with nitric acid	25.0
CC(NO)c1ccc(Cl)cc1 → CC(=NO)c1ccc(Cl)cc1 + [H][H] (hydrogen)	reverse of the hydrogenation of the C=N bond	11.5
CC(=NO)c1ccc(Cl)c(Cl)c1 + Cl (hydrogen chloride) → CC(=NO)c1ccc(Cl)cc1 + ClCl (chlorine)	reverse of the chlorination of the aromatic ring	27.3